Tautomeric equilibria (calculated, isolated molecules, 298.15 K, machine-learned potential, ±0.6 kcal/mol):

tautomer A,tautomer B,ΔH (A to B) (kcal/mol),ΔG (A to B) (kcal/mol),B at equilibrium (%)
CNS(=O)(=O)CC(C)=O,C=C(O)CS(=O)(=O)NC,9.9,10.7,<1
CNS(=O)(=O)CC(C)=O,CNS(=O)(=O)C=C(C)O,4.2,4.8,<1
CNS(=O)(=O)CC(N)=O,CNS(=O)(=O)CC(=N)O,13.4,13.5,<1
CNS(=O)(=O)CC(N)=O,CNS(=O)(=O)C=C(N)O,14.4,14.9,<1
CNS(=O)(=O)C[N+](=O)[O-],CNS(=O)(=O)C=[N+]([O-])O,14.2,13.8,<1
COC(=O)CNS(=O)(=O)CBr,COC(O)=CNS(=O)(=O)CBr,26.4,26.5,<1
COC(=O)CNS(=O)(=O)CC#N,COC(O)=CNS(=O)(=O)CC#N,25.4,24.9,<1
COC(=O)CNS(=O)(=O)CC(=O)O,COC(O)=CNS(=O)(=O)CC(=O)O,22.5,22.4,<1
COC(=O)CNS(=O)(=O)CC(=O)O,COC(=O)CNS(=O)(=O)C=C(O)O,14.5,14.8,<1
COC(=O)CNS(=O)(=O)CC(=O)O,COC(O)=CNS(=O)(=O)C=C(O)O,36.5,37.3,<1
COC(=O)CNS(=O)(=O)CC(=O)OC,COC(=O)CNS(=O)(=O)C=C(O)OC,17.8,17.8,<1
COC(=O)CNS(=O)(=O)CC(=O)OC,COC(O)=CNS(=O)(=O)C=C(O)OC,41.3,41.6,<1
COC(=O)CNS(=O)(=O)CC(=O)OC,COC(=O)CS(=O)(=O)NC=C(O)OC,22.0,21.8,<1
COC(=O)CNS(=O)(=O)CC(C)(C)C,COC(O)=CNS(=O)(=O)CC(C)(C)C,21.0,21.6,<1